# Reaction enthalpies from bond strengths (calculated, isolated molecules, 298.15 K, bond dissociation enthalpies in kJ/mol, machine-learned potential, ±2 kJ/mol)

CCC(C)C=[N+]=[N-] + BrBr (bromine) → CBr (bromomethane) + CCC(Br)C=[N+]=[N-]
Broken: C-C in CCC(C)C=[N+]=[N-] 264.8, Br-Br in BrBr (bromine) 192.5
Formed: C-Br in CBr (bromomethane) 293.5, C-Br in CCC(Br)C=[N+]=[N-] 195.4
ΔH = 457.3 - 488.9 = -31.6 kJ/mol